# Calculated vibrations (isolated molecules, harmonic)

## CO[C@H]1CCCC[C@H]1C1CC1, C10H18O

Frequencies (harmonic, cm-1): 42, 77, 103, 138, 154, 200, 242, 282, 303, 348, 385, 412, 447, 493, 580, 661, 773, 804, 822, 833, 856, 887, 898, 923, 943, 972, 988, 1018, 1046, 1051, 1071, 1084, 1097, 1118, 1142, 1144, 1176, 1185, 1192, 1202, 1222, 1230, 1236, 1273, 1290, 1309, 1336, 1363, 1371, 1373, 1389, 1394, 1406, 1440, 1474, 1476, 1486, 1489, 1493, 1504, 1508, 1517, 1519, 2976, 2993, 2997, 3012, 3029, 3035, 3037, 3054, 3072, 3077, 3081, 3087, 3131, 3136, 3141, 3174, 3222, 3235
Zero-point energy: 698 kJ/mol
Entropy at 298.15 K (vibrations below 60 cm^-1 counted as 60): 434.4 J/(mol K)
Rotational constants (GHz): 1.474, 0.895, 0.651

## CO[C@H]1CCCC[C@@H]1C1CC1, C10H18O

Frequencies (harmonic, cm-1): 57, 71, 95, 146, 146, 195, 237, 284, 325, 344, 354, 443, 467, 480, 517, 543, 771, 801, 826, 842, 863, 887, 914, 936, 938, 986, 998, 1037, 1052, 1063, 1069, 1081, 1122, 1127, 1133, 1152, 1162, 1185, 1200, 1206, 1225, 1228, 1245, 1272, 1285, 1312, 1320, 1348, 1371, 1380, 1386, 1392, 1405, 1438, 1474, 1481, 1489, 1492, 1495, 1502, 1508, 1517, 1520, 2945, 2996, 2999, 3012, 3019, 3024, 3030, 3053, 3074, 3076, 3079, 3085, 3133, 3134, 3138, 3150, 3224, 3241
Zero-point energy: 697 kJ/mol
Entropy at 298.15 K (vibrations below 60 cm^-1 counted as 60): 437.4 J/(mol K)
Rotational constants (GHz): 1.305, 0.990, 0.602

## CO[C@H]1CCCC[C@H]1Cl, C7H13ClO

Frequencies (harmonic, cm-1): 86, 126, 163, 188, 245, 255, 288, 366, 391, 472, 478, 567, 580, 711, 796, 858, 874, 921, 938, 972, 1051, 1051, 1084, 1104, 1121, 1162, 1165, 1185, 1219, 1249, 1260, 1287, 1304, 1338, 1343, 1371, 1378, 1391, 1398, 1416, 1479, 1482, 1494, 1497, 1501, 1509, 1521, 2934, 2997, 3021, 3022, 3047, 3056, 3062, 3084, 3093, 3097, 3104, 3107, 3140
Zero-point energy: 511 kJ/mol
Entropy at 298.15 K (vibrations below 60 cm^-1 counted as 60): 390.9 J/(mol K)
Rotational constants (GHz): 1.815, 1.209, 0.909

## CO[C@H]1CCCC[C@H]1N(C)C, C9H19NO

Frequencies (harmonic, cm-1): 36, 74, 118, 149, 177, 214, 246, 256, 267, 305, 325, 329, 358, 409, 442, 473, 528, 610, 674, 790, 828, 854, 888, 911, 934, 965, 1006, 1046, 1068, 1074, 1094, 1099, 1121, 1127, 1142, 1174, 1185, 1188, 1213, 1234, 1240, 1281, 1290, 1314, 1332, 1352, 1370, 1375, 1385, 1387, 1409, 1427, 1440, 1470, 1478, 1486, 1489, 1492, 1495, 1502, 1509, 1511, 1514, 1520, 1524, 2941, 2953, 3000, 3003, 3014, 3017, 3035, 3038, 3041, 3059, 3068, 3072, 3075, 3081, 3087, 3094, 3116, 3131, 3165
Zero-point energy: 727 kJ/mol
Entropy at 298.15 K (vibrations below 60 cm^-1 counted as 60): 444.8 J/(mol K)
Rotational constants (GHz): 1.418, 0.935, 0.686

## CO[C@H]1CCCC[C@@H]1NC(C)=O, C9H17NO2

Frequencies (harmonic, cm-1): 52, 61, 76, 82, 102, 135, 198, 208, 235, 294, 313, 336, 405, 427, 447, 494, 502, 530, 556, 625, 683, 810, 854, 862, 916, 934, 962, 986, 1010, 1043, 1059, 1066, 1084, 1116, 1136, 1148, 1169, 1185, 1192, 1227, 1245, 1276, 1278, 1290, 1331, 1349, 1356, 1376, 1384, 1390, 1403, 1404, 1424, 1478, 1480, 1492, 1494, 1496, 1500, 1503, 1512, 1522, 1535, 1746, 2950, 3003, 3015, 3022, 3027, 3034, 3038, 3056, 3070, 3082, 3085, 3094, 3124, 3134, 3138, 3156, 3623
Zero-point energy: 678 kJ/mol
Entropy at 298.15 K (vibrations below 60 cm^-1 counted as 60): 474.8 J/(mol K)
Rotational constants (GHz): 1.220, 0.674, 0.461

## CO[C@H]1CCCC[C@@H]1O, C7H14O2

Frequencies (harmonic, cm-1): 69, 117, 174, 188, 243, 286, 328, 378, 419, 434, 459, 488, 529, 565, 801, 859, 862, 912, 932, 970, 1033, 1059, 1074, 1110, 1126, 1140, 1152, 1168, 1187, 1223, 1244, 1264, 1282, 1301, 1337, 1349, 1359, 1377, 1385, 1394, 1419, 1447, 1481, 1493, 1495, 1500, 1503, 1511, 1520, 2970, 2985, 3006, 3023, 3028, 3035, 3039, 3068, 3082, 3085, 3091, 3097, 3140, 3809
Zero-point energy: 547 kJ/mol
Entropy at 298.15 K (vibrations below 60 cm^-1 counted as 60): 390.4 J/(mol K)
Rotational constants (GHz): 2.314, 1.367, 0.922